Calculated conformers (isolated molecules, atoms numbered as in the SMILES, hydrogens last, ±0.4 kJ/mol):

CC(=O)O[C@@H](Br)COc1ccccc1:

conformer  shape                                                                                       energy above the lowest (kJ/mol)
1          C1-C2-O4-C5 -178°; C2-O4-C5-Br6 88°; O4-C5-C7-O8 68°; C5-C7-O8-C9 -178°; C7-O8-C9-C10 179°  0.0
2          C1-C2-O4-C5 -178°; C2-O4-C5-Br6 88°; O4-C5-C7-O8 68°; C5-C7-O8-C9 -179°; C7-O8-C9-C10 1°    0.1
3          C1-C2-O4-C5 -178°; C2-O4-C5-Br6 88°; O4-C5-C7-O8 68°; C5-C7-O8-C9 79°; C7-O8-C9-C10 -180°   1.2
4          C1-C2-O4-C5 178°; C2-O4-C5-Br6 92°; O4-C5-C7-O8 68°; C5-C7-O8-C9 -92°; C7-O8-C9-C10 -2°     2.2

CC(=O)O[C@@H](C#N)CCCl:

conformer  shape                                                                       energy above the lowest (kJ/mol)
1          C1-C2-O4-C5 180°; C2-O4-C5-C6 78°; O4-C5-C8-C9 60°; C5-C8-C9-Cl10 61°       0.0
2          C1-C2-O4-C5 -180°; C2-O4-C5-C6 77°; O4-C5-C8-C9 180°; C5-C8-C9-Cl10 -64°    1.4
3          C1-C2-O4-C5 -179°; C2-O4-C5-C6 153°; O4-C5-C8-C9 -176°; C5-C8-C9-Cl10 -62°  2.6
4          C1-C2-O4-C5 -178°; C2-O4-C5-C6 78°; O4-C5-C8-C9 -61°; C5-C8-C9-Cl10 180°    3.9
5          C1-C2-O4-C5 -179°; C2-O4-C5-C6 151°; O4-C5-C8-C9 -60°; C5-C8-C9-Cl10 179°   4.7

CC(=O)O[C@@H](C#N)CO:

conformer  shape                                                                                                    energy above the lowest (kJ/mol)
1          C1-C2-O4-C5 -180°; C2-O4-C5-C6 77°; O4-C5-C8-O9 179°; C5-C8-O9-H16 72°                                   0.0
2          C1-C2-O4-C5 -175°; C2-O4-C5-C6 166°; O4-C5-C8-O9 97°; C5-C8-O9-H16 -50°; hydrogen bond O9-H···O3 1.94 Å  1.2
3          C1-C2-O4-C5 179°; C2-O4-C5-C6 82°; O4-C5-C8-O9 70°; C5-C8-O9-H16 -175°                                   4.3
4          C1-C2-O4-C5 175°; C2-O4-C5-C6 -67°; O4-C5-C8-O9 -96°; C5-C8-O9-H16 54°; hydrogen bond O9-H···O3 1.91 Å   4.9
5          C1-C2-O4-C5 -179°; C2-O4-C5-C6 152°; O4-C5-C8-O9 178°; C5-C8-O9-H16 -78°                                 5.7

CC(=O)O[C@@H](C#N)Cc1ccc(C#N)cc1:

conformer  shape                                                                     energy above the lowest (kJ/mol)
1          C1-C2-O4-C5 -178°; C2-O4-C5-C6 155°; O4-C5-C8-C9 175°; C5-C8-C9-C10 -84°  0.0
2          C1-C2-O4-C5 180°; C2-O4-C5-C6 160°; O4-C5-C8-C9 -50°; C5-C8-C9-C10 96°    1.2
3          C1-C2-O4-C5 177°; C2-O4-C5-C6 132°; O4-C5-C8-C9 60°; C5-C8-C9-C10 82°     1.4
4          C1-C2-O4-C5 180°; C2-O4-C5-C6 82°; O4-C5-C8-C9 64°; C5-C8-C9-C10 86°      2.1
5          C1-C2-O4-C5 -177°; C2-O4-C5-C6 78°; O4-C5-C8-C9 -60°; C5-C8-C9-C10 91°    2.8

CC(=O)O[C@@H](C)B(O)O:

conformer  shape                                                                                                                      energy above the lowest (kJ/mol)
1          C1-C2-O4-C5 -173°; C2-O4-C5-C6 160°; O4-C5-B7-O8 59°; C5-B7-O8-H17 1°; C5-B7-O9-H18 -179°; hydrogen bond O8-H···O3 1.88 Å  0.0
2          C1-C2-O4-C5 179°; C2-O4-C5-C6 -166°; O4-C5-B7-O8 -49°; C5-B7-O8-H17 179°; C5-B7-O9-H18 175°                                17.4
3          C1-C2-O4-C5 179°; C2-O4-C5-C6 -88°; O4-C5-B7-O8 54°; C5-B7-O8-H17 -179°; C5-B7-O9-H18 -176°                                17.6

CC(=O)O[C@@H](C)C(C)C:

conformer  shape                                                 energy above the lowest (kJ/mol)
1          C1-C2-O4-C5 -179°; C2-O4-C5-C6 84°; O4-C5-C7-C8 60°   0.0
2          C1-C2-O4-C5 -180°; C2-O4-C5-C6 82°; O4-C5-C7-C8 -61°  0.6
3          C1-C2-O4-C5 180°; C2-O4-C5-C6 153°; O4-C5-C7-C8 -63°  1.6
4          C1-C2-O4-C5 180°; C2-O4-C5-C6 82°; O4-C5-C7-C8 -64°   1.9
5          C1-C2-O4-C5 180°; C2-O4-C5-C6 -64°; O4-C5-C7-C8 50°   10.2